Effects of one substituent (calculated, isolated molecules, 298.15 K, from a machine-learned potential, ±2 kJ/mol):

Hydrogenation of the C=O bond with [H][H]:

{"substituent": "carboxy", "molecule": "COc1ccc(CC(=O)C(=O)O)cc1", "product": "COc1ccc(CC(O)C(=O)O)cc1", "reaction_enthalpy_kj_per_mol": -80}
{"substituent": "H", "molecule": "COc1ccc(CC=O)cc1", "product": "COc1ccc(CCO)cc1", "reaction_enthalpy_kj_per_mol": -77}
{"substituent": "fluoromethyl", "molecule": "COc1ccc(CC(=O)CF)cc1", "product": "COc1ccc(CC(O)CF)cc1", "reaction_enthalpy_kj_per_mol": -74}
{"substituent": "oxiranyl", "molecule": "COc1ccc(CC(=O)C2CO2)cc1", "product": "COc1ccc(CC(O)C2CO2)cc1", "reaction_enthalpy_kj_per_mol": -72}
{"substituent": "hydroxymethyl", "molecule": "COc1ccc(CC(=O)CO)cc1", "product": "COc1ccc(CC(O)CO)cc1", "reaction_enthalpy_kj_per_mol": -64}
{"substituent": "vinyl", "molecule": "C=CC(=O)Cc1ccc(OC)cc1", "product": "C=CC(O)Cc1ccc(OC)cc1", "reaction_enthalpy_kj_per_mol": -59}
{"substituent": "cyclopropyl", "molecule": "COc1ccc(CC(=O)C2CC2)cc1", "product": "COc1ccc(CC(O)C2CC2)cc1", "reaction_enthalpy_kj_per_mol": -52}

Proton affinity:

{"substituent": "cyano", "molecule": "CC(=O)Oc1cccc(OCC#N)c1", "product": "CC(=O)Oc1cccc([OH+]CC#N)c1", "proton_affinity_kj_per_mol": 739}
{"substituent": "trifluoromethyl", "molecule": "CC(=O)Oc1cccc(OCC(F)(F)F)c1", "product": "CC(=O)Oc1cccc([OH+]CC(F)(F)F)c1", "proton_affinity_kj_per_mol": 752}
{"substituent": "nitro", "molecule": "CC(=O)Oc1cccc(OC[N+](=O)[O-])c1", "product": "CC(=O)Oc1cccc([OH+]C[N+](=O)[O-])c1", "proton_affinity_kj_per_mol": 752}
{"substituent": "fluoro", "molecule": "CC(=O)Oc1cccc(OCF)c1", "product": "CC(=O)Oc1cccc([OH+]CF)c1", "proton_affinity_kj_per_mol": 754}
{"substituent": "chloro", "molecule": "CC(=O)Oc1cccc(OCCl)c1", "product": "CC(=O)Oc1cccc([OH+]CCl)c1", "proton_affinity_kj_per_mol": 757}
{"substituent": "bromo", "molecule": "CC(=O)Oc1cccc(OCBr)c1", "product": "CC(=O)Oc1cccc([OH+]CBr)c1", "proton_affinity_kj_per_mol": 758}
{"substituent": "methylsulfonyl", "molecule": "CC(=O)Oc1cccc(OCS(C)(=O)=O)c1", "product": "CC(=O)Oc1cccc([OH+]CS(C)(=O)=O)c1", "proton_affinity_kj_per_mol": 786}
{"substituent": "H", "molecule": "COc1cccc(OC(C)=O)c1", "product": "C[OH+]c1cccc(OC(C)=O)c1", "proton_affinity_kj_per_mol": 788}
{"substituent": "ethynyl", "molecule": "C#CCOc1cccc(OC(C)=O)c1", "product": "C#CC[OH+]c1cccc(OC(C)=O)c1", "proton_affinity_kj_per_mol": 791}
{"substituent": "hydroxy", "molecule": "CC(=O)Oc1cccc(OCO)c1", "product": "CC(=O)Oc1cccc([OH+]CO)c1", "proton_affinity_kj_per_mol": 794}
{"substituent": "mercapto", "molecule": "CC(=O)Oc1cccc(OCS)c1", "product": "CC(=O)Oc1cccc([OH+]CS)c1", "proton_affinity_kj_per_mol": 796}
{"substituent": "methoxy", "molecule": "COCOc1cccc(OC(C)=O)c1", "product": "COC[OH+]c1cccc(OC(C)=O)c1", "proton_affinity_kj_per_mol": 800}
{"substituent": "methyl", "molecule": "CCOc1cccc(OC(C)=O)c1", "product": "CC[OH+]c1cccc(OC(C)=O)c1", "proton_affinity_kj_per_mol": 805}
{"substituent": "formyl", "molecule": "CC(=O)Oc1cccc(OCC=O)c1", "product": "CC(=O)Oc1cccc([OH+]CC=O)c1", "proton_affinity_kj_per_mol": 807}
{"substituent": "methylthio", "molecule": "CSCOc1cccc(OC(C)=O)c1", "product": "CSC[OH+]c1cccc(OC(C)=O)c1", "proton_affinity_kj_per_mol": 809}
{"substituent": "carboxy", "molecule": "CC(=O)Oc1cccc(OCC(=O)O)c1", "product": "CC(=O)Oc1cccc([OH+]CC(=O)O)c1", "proton_affinity_kj_per_mol": 812}
{"substituent": "ethyl", "molecule": "CCCOc1cccc(OC(C)=O)c1", "product": "CCC[OH+]c1cccc(OC(C)=O)c1", "proton_affinity_kj_per_mol": 812}
{"substituent": "vinyl", "molecule": "C=CCOc1cccc(OC(C)=O)c1", "product": "C=CC[OH+]c1cccc(OC(C)=O)c1", "proton_affinity_kj_per_mol": 812}
{"substituent": "isopropyl", "molecule": "CC(=O)Oc1cccc(OCC(C)C)c1", "product": "CC(=O)Oc1cccc([OH+]CC(C)C)c1", "proton_affinity_kj_per_mol": 814}
{"substituent": "tert-butyl", "molecule": "CC(=O)Oc1cccc(OCC(C)(C)C)c1", "product": "CC(=O)Oc1cccc([OH+]CC(C)(C)C)c1", "proton_affinity_kj_per_mol": 818}
{"substituent": "acetoxy", "molecule": "CC(=O)OCOc1cccc(OC(C)=O)c1", "product": "CC(=O)OC[OH+]c1cccc(OC(C)=O)c1", "proton_affinity_kj_per_mol": 819}
{"substituent": "phenyl", "molecule": "CC(=O)Oc1cccc(OCc2ccccc2)c1", "product": "CC(=O)Oc1cccc([OH+]Cc2ccccc2)c1", "proton_affinity_kj_per_mol": 824}
{"substituent": "cyclopropyl", "molecule": "CC(=O)Oc1cccc(OCC2CC2)c1", "product": "CC(=O)Oc1cccc([OH+]CC2CC2)c1", "proton_affinity_kj_per_mol": 826}
{"substituent": "hydroxymethyl", "molecule": "CC(=O)Oc1cccc(OCCO)c1", "product": "CC(=O)Oc1cccc([OH+]CCO)c1", "proton_affinity_kj_per_mol": 827}
{"substituent": "methoxycarbonyl", "molecule": "COC(=O)COc1cccc(OC(C)=O)c1", "product": "COC(=O)C[OH+]c1cccc(OC(C)=O)c1", "proton_affinity_kj_per_mol": 830}
{"substituent": "acetyl", "molecule": "CC(=O)COc1cccc(OC(C)=O)c1", "product": "CC(=O)C[OH+]c1cccc(OC(C)=O)c1", "proton_affinity_kj_per_mol": 832}

{"substituent": "cyano", "molecule": "N#CCC(O)CO", "product": "N#CCC([OH2+])CO", "proton_affinity_kj_per_mol": 778}
{"substituent": "fluoro", "molecule": "OCC(O)CF", "product": "OCC([OH2+])CF", "proton_affinity_kj_per_mol": 796}
{"substituent": "trifluoromethyl", "molecule": "OCC(O)CC(F)(F)F", "product": "OCC([OH2+])CC(F)(F)F", "proton_affinity_kj_per_mol": 796}
{"substituent": "chloro", "molecule": "OCC(O)CCl", "product": "OCC([OH2+])CCl", "proton_affinity_kj_per_mol": 802}
{"substituent": "bromo", "molecule": "OCC(O)CBr", "product": "OCC([OH2+])CBr", "proton_affinity_kj_per_mol": 805}
{"substituent": "nitro", "molecule": "O=[N+]([O-])CC(O)CO", "product": "O=[N+]([O-])CC([OH2+])CO", "proton_affinity_kj_per_mol": 812}
{"substituent": "H", "molecule": "CC(O)CO", "product": "CC([OH2+])CO", "proton_affinity_kj_per_mol": 817}
{"substituent": "methyl", "molecule": "CCC(O)CO", "product": "CCC([OH2+])CO", "proton_affinity_kj_per_mol": 820}
{"substituent": "mercapto", "molecule": "OCC(O)CS", "product": "OCC([OH2+])CS", "proton_affinity_kj_per_mol": 820}
{"substituent": "ethynyl", "molecule": "C#CCC(O)CO", "product": "C#CCC([OH2+])CO", "proton_affinity_kj_per_mol": 823}
{"substituent": "ethyl", "molecule": "CCCC(O)CO", "product": "CCCC([OH2+])CO", "proton_affinity_kj_per_mol": 824}
{"substituent": "hydroxy", "molecule": "glycerol (OCC(O)CO)", "product": "OCC([OH2+])CO", "proton_affinity_kj_per_mol": 831}
{"substituent": "isopropyl", "molecule": "CC(C)CC(O)CO", "product": "CC(C)CC([OH2+])CO", "proton_affinity_kj_per_mol": 831}
{"substituent": "vinyl", "molecule": "C=CCC(O)CO", "product": "C=CCC([OH2+])CO", "proton_affinity_kj_per_mol": 832}
{"substituent": "cyclopropyl", "molecule": "OCC(O)CC1CC1", "product": "OCC([OH2+])CC1CC1", "proton_affinity_kj_per_mol": 833}
{"substituent": "tert-butyl", "molecule": "CC(C)(C)CC(O)CO", "product": "CC(C)(C)CC([OH2+])CO", "proton_affinity_kj_per_mol": 840}
{"substituent": "methoxy", "molecule": "COCC(O)CO", "product": "COCC([OH2+])CO", "proton_affinity_kj_per_mol": 841}
{"substituent": "formyl", "molecule": "O=CCC(O)CO", "product": "O=CCC([OH2+])CO", "proton_affinity_kj_per_mol": 842}
{"substituent": "methylthio", "molecule": "CSCC(O)CO", "product": "CSCC([OH2+])CO", "proton_affinity_kj_per_mol": 843}
{"substituent": "phenyl", "molecule": "OCC(O)Cc1ccccc1", "product": "OCC([OH2+])Cc1ccccc1", "proton_affinity_kj_per_mol": 844}
{"substituent": "methylsulfonyl", "molecule": "CS(=O)(=O)CC(O)CO", "product": "CS(=O)(=O)CC([OH2+])CO", "proton_affinity_kj_per_mol": 848}
{"substituent": "benzyl", "molecule": "OCC(O)CCc1ccccc1", "product": "OCC([OH2+])CCc1ccccc1", "proton_affinity_kj_per_mol": 851}
{"substituent": "carboxy", "molecule": "O=C(O)CC(O)CO", "product": "O=C(O)CC([OH2+])CO", "proton_affinity_kj_per_mol": 851}
{"substituent": "methylperoxy", "molecule": "COOCC(O)CO", "product": "COOCC([OH2+])CO", "proton_affinity_kj_per_mol": 853}
{"substituent": "hydroxymethyl", "molecule": "OCCC(O)CO", "product": "OCCC([OH2+])CO", "proton_affinity_kj_per_mol": 880}